Calculated reaction energies (isolated molecules, 298.15 K, ±0.9 kcal/mol):

reaction: type; ΔH (kcal/mol)
CNC1(S)Cc2c(SCNN)nnnc21 + ClCl -> CNC1(S)c2nnnc(SCNN)c2C1Cl + Cl: chlorination of a saturated carbon; -26.2
CNC1(S)Cc2c(SCNN)nnnc21 + ClCl -> CNC1(S)Cc2c(SC(Cl)NN)nnnc21 + Cl: chlorination of a saturated carbon; -25.7
CNC1(S)Cc2c(SCNN)nnnc21 + OO -> CNC1(S)Cc2c(S(=O)CNN)nnnc21 + O: oxidation of the sulfur atom with hydrogen peroxide; -42.7